Calculated conformers (isolated molecules, atoms numbered as in the SMILES, hydrogens last, ±0.1 kcal/mol)

CC#CCBSC

conformer  shape                                ΔE (kcal/mol)
1          C3-C4-B5-S6 -81°; C4-B5-S6-C7 0°     0.00
2          C3-C4-B5-S6 80°; C4-B5-S6-C7 0°      0.01
3          C3-C4-B5-S6 -118°; C4-B5-S6-C7 178°  0.17
4          C3-C4-B5-S6 116°; C4-B5-S6-C7 -178°  0.18
5          C3-C4-B5-S6 118°; C4-B5-S6-C7 -179°  0.27

CC#CCBc1ccc([N+](=O)[O-])cc1

conformer  shape                                                     ΔE (kcal/mol)
1          C3-C4-B5-C6 89°; C4-B5-C6-C7 178°; C8-C9-N10-O11 0°       0.00
2          C3-C4-B5-C6 -90°; C4-B5-C6-C7 -177°; C8-C9-N10-O11 -180°  0.01
3          C3-C4-B5-C6 90°; C4-B5-C6-C7 178°; C8-C9-N10-O11 0°       0.05
4          C3-C4-B5-C6 -1°; C4-B5-C6-C7 -2°; C8-C9-N10-O11 2°        0.51
5          C3-C4-B5-C6 179°; C4-B5-C6-C7 180°; C8-C9-N10-O11 -180°   1.28

CC(=O)BCC1CC1

conformer  shape                                                  ΔE (kcal/mol)
1          C1-C2-B4-C5 -91°; C2-B4-C5-C6 -147°; B4-C5-C6-C7 161°  0.00
2          C1-C2-B4-C5 -95°; C2-B4-C5-C6 171°; B4-C5-C6-C7 -163°  0.13
3          C1-C2-B4-C5 -96°; C2-B4-C5-C6 -98°; B4-C5-C6-C7 -153°  0.60
4          C1-C2-B4-C5 178°; C2-B4-C5-C6 -179°; B4-C5-C6-C7 -35°  3.20
5          C1-C2-B4-C5 -1°; C2-B4-C5-C6 -180°; B4-C5-C6-C7 36°    3.85

CC(=O)BCC1CCC1

conformer  shape                                                 ΔE (kcal/mol)
1          C1-C2-B4-C5 93°; C2-B4-C5-C6 142°; B4-C5-C6-C7 -71°   0.00
2          C1-C2-B4-C5 90°; C2-B4-C5-C6 149°; B4-C5-C6-C7 166°   0.13
3          C1-C2-B4-C5 -179°; C2-B4-C5-C6 180°; B4-C5-C6-C7 51°  5.25
4          C1-C2-B4-C5 1°; C2-B4-C5-C6 180°; B4-C5-C6-C7 -51°    5.86

CC(=O)BCF

conformer  shape                                ΔE (kcal/mol)
1          C1-C2-B4-C5 -96°; C2-B4-C5-F6 -170°  0.00
2          C1-C2-B4-C5 179°; C2-B4-C5-F6 179°   3.01

CC(=O)BCc1ccc(C#N)cc1

conformer  shape                                                  ΔE (kcal/mol)
1          C1-C2-B4-C5 -89°; C2-B4-C5-C6 19°; B4-C5-C6-C7 101°    0.00
2          C1-C2-B4-C5 -95°; C2-B4-C5-C6 -137°; B4-C5-C6-C7 -87°  1.59
3          C1-C2-B4-C5 -170°; C2-B4-C5-C6 -95°; B4-C5-C6-C7 87°   2.54
4          C1-C2-B4-C5 -174°; C2-B4-C5-C6 -95°; B4-C5-C6-C7 -91°  2.56
5          C1-C2-B4-C5 -179°; C2-B4-C5-C6 -179°; B4-C5-C6-C7 89°  4.91